Geometry and vibrations of CO/C=C\C(=O)COC(C)=O, C7H10O4 (calculated, gas phase, Å, at the energy minimum)

21
CO/C=C\C(=O)COC(C)=O C7H10O4
C -0.369 0.277 -0.527
H 1.046 1.227 2.556
H -0.044 -0.762 -0.534
C 0.441 0.628 1.893
H -0.699 -2.991 2.789
H 1.180 2.476 -3.405
H -1.423 0.312 -0.262
H -2.185 -2.882 1.821
H -2.068 -1.997 3.357
C -1.517 -2.341 2.481
H 0.119 1.365 -4.263
C 0.924 0.624 -2.430
O 1.751 -0.139 -2.006
O -1.021 -1.234 1.735
C 1.036 1.434 -3.684
C 0.448 1.062 0.489
O -0.255 0.859 -1.812
C -0.215 -0.411 2.430
O 1.091 2.032 0.146
H -0.124 -0.629 3.489
H 1.884 1.089 -4.264

Harmonic vibrations (cm^-1): 38, 57, 64, 69, 92, 112, 125, 167, 259, 300, 328, 348, 380, 441, 571, 582, 604, 685, 754, 792, 848, 864, 962, 973, 1008, 1042, 1070, 1119, 1140, 1184, 1202, 1240, 1282, 1307, 1307, 1400, 1412, 1441, 1454, 1482, 1488, 1489, 1508, 1512, 1690, 1740, 1810, 3037, 3067, 3086, 3113, 3144, 3145, 3152, 3171, 3182, 3216
Zero-point energy: 437 kJ/mol
Entropy at 298.15 K (vibrations below 60 cm^-1 counted as 60): 470.1 J/(mol K)
Rotational constants (GHz): 2.301, 0.554, 0.493